Enthalpies of isomers (computed, isolated molecules, 298.15 K)

**C14H20N3O3P (±1.3 kJ/mol)**

isomer: enthalpy above the lowest of these (kJ/mol)
- CP(C)[C@]1(Nc2cc3cnnc(O)c3o2)CC[C@@H]1CCO: 14
- CP(C)[C@]1(Nc2cc3cnnc(O)c3o2)CC[C@H]1CCO: 0

**C8H10N2S2 (±2 kJ/mol)**

- CN(C)CSc1ccsc1C#N: 44
- C=CCNC(=S)Nc1cccs1: 20
- CSC[C@](N)(C#N)c1cccs1: 5
- CS[C@](N)(C#N)Cc1cccs1: 0

**C9H14F3OP (±3 kJ/mol)**

- C=C[C@H](OC/C=C/P(C)C)C(F)(F)F: 135
- CP(C)[C@H]1C=CCC[C@@H]1OC(F)(F)F: 0

**C7H14OSi (±1.7 kJ/mol)**

- C1CC([SiH2]C[C@H]2CO2)C1: 241
- CC(=O)CC[SiH2]C1CC1: 115
- CC(=O)C[SiH2]CC1CC1: 106
- CC[C@H]1CC[C@@H]([SiH3])C1=O: 49
- C[Si](C)(C)[C@H]1CCC1=O: 0

**C11H15NO3S3 (±1.2 kJ/mol)**

- COC(=O)[C@H]1S[C@H](SC)C[C@H]1COc1nccs1: 4
- COC(=O)[C@H]1S[C@@H](SC)C[C@H]1COc1nccs1: 2
- COC(=O)[C@H]1S[C@@H](SC)C[C@@H]1COc1nccs1: 1
- COC(=O)[C@H]1S[C@H](SC)C[C@@H]1COc1nccs1: 0

**C7H14O2S (±0.8 kJ/mol)**

- C[S@](=O)[C@H]1CC[C@H]1CCO: 20
- C[S@](=O)[C@H]1CC[C@@H]1CCO: 8
- C[S@](=O)[C@@H]1CC[C@@H]1CCO: 8
- C[S@](=O)[C@@H]1CC[C@H]1CCO: 0